**Conformers, calculated (gas phase, atoms numbered as in the SMILES, hydrogens last, ±0.004 eV)**

C[Si@@](CCCO)(CNO)[C@@H]1CCc2nnoc2NC1:

{"conformer": "1", "shape": "C1-Si2-C3-C4 43°; Si2-C3-C4-C5 61°; C3-C4-C5-O6 57°; C4-C5-O6-H29 178°; C1-Si2-C7-N8 -161°; hydrogen bond N8-H···O6 2.12 Å", "relative_energy_ev": 0.000}
{"conformer": "2", "shape": "C1-Si2-C3-C4 34°; Si2-C3-C4-C5 76°; C3-C4-C5-O6 59°; C4-C5-O6-H29 60°; C1-Si2-C7-N8 -152°; hydrogen bond O9-H···O6 1.93 Å", "relative_energy_ev": 0.091}
{"conformer": "3", "shape": "C1-Si2-C3-C4 -173°; Si2-C3-C4-C5 -177°; C3-C4-C5-O6 -179°; C4-C5-O6-H29 179°; C1-Si2-C7-N8 -88°", "relative_energy_ev": 0.118}
{"conformer": "4", "shape": "C1-Si2-C3-C4 -50°; Si2-C3-C4-C5 -74°; C3-C4-C5-O6 -179°; C4-C5-O6-H29 -178°; C1-Si2-C7-N8 176°", "relative_energy_ev": 0.155}
{"conformer": "5", "shape": "C1-Si2-C3-C4 -172°; Si2-C3-C4-C5 -71°; C3-C4-C5-O6 -56°; C4-C5-O6-H29 -68°; C1-Si2-C7-N8 55°", "relative_energy_ev": 0.159}

C[Si@@](CCN)(CCO[C@@H]1C[C@H](C(F)F)CCO1)c1nnn[nH]1:

{"conformer": "1", "shape": "C1-Si2-C3-C4 90°; Si2-C3-C4-N5 -41°; C3-C4-N5-H30 178°; C1-Si2-C6-C7 -156°; Si2-C6-C7-O8 -41°; O8 on C9 equatorial; C12 on C11 equatorial; hydrogen bond N22-H···O17 1.84 Å", "relative_energy_ev": 0.000}
{"conformer": "2", "shape": "C1-Si2-C3-C4 180°; Si2-C3-C4-N5 83°; C3-C4-N5-H30 66°; C1-Si2-C6-C7 -81°; Si2-C6-C7-O8 52°; O8 on C9 equatorial; C12 on C11 equatorial; hydrogen bond N22-H···N5 1.92 Å", "relative_energy_ev": 0.113}
{"conformer": "3", "shape": "C1-Si2-C3-C4 162°; Si2-C3-C4-N5 53°; C3-C4-N5-H30 54°; C1-Si2-C6-C7 68°; Si2-C6-C7-O8 74°; O8 on C9 equatorial; C12 on C11 equatorial; hydrogen bond N5-H···O17 2.29 Å; hydrogen bond N22-H···O17 1.91 Å", "relative_energy_ev": 0.180}
{"conformer": "4", "shape": "C1-Si2-C3-C4 -175°; Si2-C3-C4-N5 65°; C3-C4-N5-H30 53°; C1-Si2-C6-C7 -179°; Si2-C6-C7-O8 -161°; O8 on C9 equatorial; C12 on C11 equatorial; hydrogen bond N22-H···O17 1.86 Å", "relative_energy_ev": 0.212}
{"conformer": "5", "shape": "C1-Si2-C3-C4 166°; Si2-C3-C4-N5 73°; C3-C4-N5-H30 70°; C1-Si2-C6-C7 45°; Si2-C6-C7-O8 47°; hydrogen bond N22-H···N5 1.96 Å", "relative_energy_ev": 0.222}

C[Si@@](CCN)(CCO[C@H]1C[C@@H](C(F)F)CCO1)c1nnn[nH]1:

{"conformer": "1", "shape": "C1-Si2-C3-C4 169°; Si2-C3-C4-N5 74°; C3-C4-N5-H30 -174°; C1-Si2-C6-C7 -62°; Si2-C6-C7-O8 -171°; O8 on C9 equatorial; C12 on C11 equatorial; hydrogen bond N22-H···N5 1.98 Å", "relative_energy_ev": 0.000}
{"conformer": "2", "shape": "C1-Si2-C3-C4 167°; Si2-C3-C4-N5 54°; C3-C4-N5-H30 -63°; C1-Si2-C6-C7 72°; Si2-C6-C7-O8 67°; O8 on C9 equatorial; C12 on C11 equatorial; hydrogen bond N5-H···O17 2.20 Å; hydrogen bond N22-H···O8 1.93 Å", "relative_energy_ev": 0.030}
{"conformer": "3", "shape": "C1-Si2-C3-C4 45°; Si2-C3-C4-N5 171°; C3-C4-N5-H30 174°; C1-Si2-C6-C7 43°; Si2-C6-C7-O8 47°; O8 on C9 equatorial; C12 on C11 equatorial; hydrogen bond N22-H···O8 2.15 Å; hydrogen bond N22-H···O17 2.10 Å", "relative_energy_ev": 0.104}
{"conformer": "4", "shape": "C1-Si2-C3-C4 -49°; Si2-C3-C4-N5 -179°; C3-C4-N5-H30 64°; C1-Si2-C6-C7 85°; Si2-C6-C7-O8 -47°; hydrogen bond N22-H···O17 1.95 Å", "relative_energy_ev": 0.173}
{"conformer": "5", "shape": "C1-Si2-C3-C4 -58°; Si2-C3-C4-N5 -81°; C3-C4-N5-H30 177°; C1-Si2-C6-C7 -60°; Si2-C6-C7-O8 -179°; hydrogen bond N22-H···N5 1.92 Å", "relative_energy_ev": 0.254}

C[Si@@](CCN)(CCO[C@H]1C[C@H](C(F)F)CCO1)c1nnn[nH]1:

{"conformer": "1", "shape": "C1-Si2-C3-C4 -176°; Si2-C3-C4-N5 83°; C3-C4-N5-H30 68°; C1-Si2-C6-C7 135°; Si2-C6-C7-O8 58°; hydrogen bond N22-H···N5 1.87 Å", "relative_energy_ev": 0.000}
{"conformer": "2", "shape": "C1-Si2-C3-C4 -47°; Si2-C3-C4-N5 178°; C3-C4-N5-H30 65°; C1-Si2-C6-C7 26°; Si2-C6-C7-O8 56°; O8 on C9 axial; C12 on C11 equatorial; hydrogen bond N22-H···O17 1.84 Å", "relative_energy_ev": 0.019}
{"conformer": "3", "shape": "C1-Si2-C3-C4 -165°; Si2-C3-C4-N5 -49°; C3-C4-N5-H30 -76°; C1-Si2-C6-C7 28°; Si2-C6-C7-O8 107°; O8 on C9 axial; C12 on C11 equatorial; hydrogen bond N22-H···O17 1.86 Å", "relative_energy_ev": 0.036}
{"conformer": "4", "shape": "C1-Si2-C3-C4 -74°; Si2-C3-C4-N5 57°; C3-C4-N5-H30 -164°; C1-Si2-C6-C7 34°; Si2-C6-C7-O8 57°; O8 on C9 equatorial; C12 on C11 axial; hydrogen bond N22-H···O8 1.95 Å", "relative_energy_ev": 0.041}
{"conformer": "5", "shape": "C1-Si2-C3-C4 175°; Si2-C3-C4-N5 -90°; C3-C4-N5-H30 55°; C1-Si2-C6-C7 -54°; Si2-C6-C7-O8 -66°; O8 on C9 axial; C12 on C11 equatorial; hydrogen bond N5-H···O8 2.17 Å", "relative_energy_ev": 0.096}

C[Si@@](CCNc1nccc2c1OCC2)(CC(N)=O)n1ccnn1:

{"conformer": "1", "shape": "C1-Si2-C3-C4 163°; Si2-C3-C4-N5 47°; C3-C4-N5-C6 63°; C4-N5-C6-N7 12°; C1-Si2-C15-C16 29°; hydrogen bond N17-H···N23 2.15 Å", "relative_energy_ev": 0.000}
{"conformer": "2", "shape": "C1-Si2-C3-C4 -77°; Si2-C3-C4-N5 56°; C3-C4-N5-C6 -169°; C4-N5-C6-N7 21°; C1-Si2-C15-C16 39°; hydrogen bond N17-H···N23 2.16 Å", "relative_energy_ev": 0.133}
{"conformer": "3", "shape": "C1-Si2-C3-C4 68°; Si2-C3-C4-N5 -170°; C3-C4-N5-C6 79°; C4-N5-C6-N7 -7°; C1-Si2-C15-C16 -165°; hydrogen bond N17-H···N23 2.17 Å", "relative_energy_ev": 0.143}
{"conformer": "4", "shape": "C1-Si2-C3-C4 -61°; Si2-C3-C4-N5 172°; C3-C4-N5-C6 -80°; C4-N5-C6-N7 8°; C1-Si2-C15-C16 55°", "relative_energy_ev": 0.199}
{"conformer": "5", "shape": "C1-Si2-C3-C4 64°; Si2-C3-C4-N5 -180°; C3-C4-N5-C6 174°; C4-N5-C6-N7 -19°; C1-Si2-C15-C16 -173°; hydrogen bond N17-H···N23 2.27 Å", "relative_energy_ev": 0.221}

C[Si@@](CCO)(COC(F)(F)F)c1ccnc(NN)c1:

{"conformer": "1", "shape": "C1-Si2-C3-C4 -81°; Si2-C3-C4-O5 53°; C3-C4-O5-H27 -180°; C1-Si2-C6-O7 -170°; Si2-C6-O7-C8 180°", "relative_energy_ev": 0.000}
{"conformer": "2", "shape": "C1-Si2-C3-C4 -168°; Si2-C3-C4-O5 -56°; C3-C4-O5-H27 177°; C1-Si2-C6-O7 50°; Si2-C6-O7-C8 172°", "relative_energy_ev": 0.029}
{"conformer": "3", "shape": "C1-Si2-C3-C4 82°; Si2-C3-C4-O5 -49°; C3-C4-O5-H27 -70°; C1-Si2-C6-O7 56°; Si2-C6-O7-C8 -178°", "relative_energy_ev": 0.078}
{"conformer": "4", "shape": "C1-Si2-C3-C4 175°; Si2-C3-C4-O5 -176°; C3-C4-O5-H27 -60°; C1-Si2-C6-O7 -66°; Si2-C6-O7-C8 180°", "relative_energy_ev": 0.082}
{"conformer": "5", "shape": "C1-Si2-C3-C4 -62°; Si2-C3-C4-O5 177°; C3-C4-O5-H27 62°; C1-Si2-C6-O7 57°; Si2-C6-O7-C8 177°", "relative_energy_ev": 0.089}